Bond lengths and angles (calculated, isolated molecules, atoms numbered as in the SMILES, hydrogens last)

**CCO[C@@H]([C@@H](NC(F)(F)F)[N+](=O)[O-])S(=O)(=O)C1(CO)CC1**

bond     length (Å)
C1-C2    1.506
C2-O3    1.436
O3-C4    1.389
C4-C5    1.525
C5-N6    1.415
N6-C7    1.406
C7-F8    1.325
C7-F9    1.327
C7-F10   1.346
C5-N11   1.534
N11=O12  1.213
N11-O13  1.224
C4-S14   1.833
S14=O15  1.433
S14=O16  1.439
S14-C17  1.757
C17-C18  1.515
C18-O19  1.408
C17-C20  1.508
C20-C21  1.493
C21-C17  1.509

angle      value (degrees)
C1-C2-O3   107.3
C2-O3-C4   114.6
O3-C4-C5   109.2
O3-C4-S14  110.6
C5-C4-S14  108.1
C4-C5-N6   111.4
C4-C5-N11  104.7
N6-C5-N11  112.4
C5-N6-C7   117.3
N6-C7-F8   109.1
N6-C7-F9   110.7
N6-C7-F10  113.6
F8-C7-F9   109.6
F8-C7-F10  107.4

**COC(=O)[C@@H]1CC[C@@H](C(=O)OC)N(CCO)[C@@H](F)C1**

bond     length (Å)
C1-O2    1.433
O2-C3    1.343
C3=O4    1.205
C3-C5    1.514
C5-C6    1.544
C6-C7    1.529
C7-C8    1.523
C8-C9    1.523
C9=O10   1.204
C9-O11   1.337
O11-C12  1.436
C8-N13   1.461
N13-C14  1.465
C14-C15  1.521
C15-O16  1.414
N13-C17  1.429
C17-F18  1.394
C17-C19  1.522
C19-C5   1.530

angle      value (degrees)
C1-O2-C3   114.5
O2-C3-O4   123.3
O2-C3-C5   111.0
O4-C3-C5   125.7
C3-C5-C6   107.6
C3-C5-C19  109.5
C6-C5-C19  115.5
C5-C6-C7   113.7
C6-C7-C8   113.8
C7-C8-C9   110.8
C7-C8-N13  115.5
C9-C8-N13  108.5
C8-C9-O10  124.8
C8-C9-O11  111.1

**COC(=O)[C@@H]1CC[C@@H](C(=O)OC)N(CCO)[C@H](F)C1**

bond     length (Å)
C1-O2    1.431
O2-C3    1.342
C3=O4    1.204
C3-C5    1.517
C5-C6    1.523
C6-C7    1.524
C7-C8    1.539
C8-C9    1.528
C9=O10   1.207
C9-O11   1.336
O11-C12  1.434
C8-N13   1.445
N13-C14  1.461
C14-C15  1.518
C15-O16  1.409
N13-C17  1.398
C17-F18  1.435
C17-C19  1.522
C19-C5   1.531

angle      value (degrees)
C1-O2-C3   114.2
O2-C3-O4   123.4
O2-C3-C5   111.3
O4-C3-C5   125.2
C3-C5-C6   110.9
C3-C5-C19  112.7
C6-C5-C19  114.5
C5-C6-C7   114.9
C6-C7-C8   115.4
C7-C8-C9   109.6
C7-C8-N13  116.8
C9-C8-N13  111.1
C8-C9-O10  125.9
C8-C9-O11  110.8

**COC(=O)[C@@H]1CC[C@H](C(=O)OC)N(CCO)[C@@H](F)C1**

bond     length (Å)
C1-O2    1.437
O2-C3    1.334
C3=O4    1.208
C3-C5    1.519
C5-C6    1.544
C6-C7    1.526
C7-C8    1.532
C8-C9    1.519
C9=O10   1.207
C9-O11   1.337
O11-C12  1.435
C8-N13   1.453
N13-C14  1.475
C14-C15  1.516
C15-O16  1.413
N13-C17  1.423
C17-F18  1.419
C17-C19  1.532
C19-C5   1.522

angle      value (degrees)
C1-O2-C3   114.5
O2-C3-O4   123.5
O2-C3-C5   113.0
O4-C3-C5   123.4
C3-C5-C6   115.9
C3-C5-C19  108.8
C6-C5-C19  112.9
C5-C6-C7   114.3
C6-C7-C8   114.0
C7-C8-C9   107.0
C7-C8-N13  112.8
C9-C8-N13  109.5
C8-C9-O10  126.3
C8-C9-O11  110.5

**COC(=O)[C@@H]1CC[C@H](C(=O)OC)N(CCO)[C@H](F)C1**

bond     length (Å)
C1-O2    1.432
O2-C3    1.344
C3=O4    1.205
C3-C5    1.509
C5-C6    1.534
C6-C7    1.524
C7-C8    1.529
C8-C9    1.526
C9=O10   1.205
C9-O11   1.336
O11-C12  1.433
C8-N13   1.455
N13-C14  1.457
C14-C15  1.521
C15-O16  1.407
N13-C17  1.392
C17-F18  1.449
C17-C19  1.514
C19-C5   1.531

angle      value (degrees)
C1-O2-C3   114.6
O2-C3-O4   123.3
O2-C3-C5   111.5
O4-C3-C5   125.1
C3-C5-C6   108.1
C3-C5-C19  111.4
C6-C5-C19  111.4
C5-C6-C7   114.6
C6-C7-C8   117.5
C7-C8-C9   113.1
C7-C8-N13  113.0
C9-C8-N13  114.4
C8-C9-O10  125.0
C8-C9-O11  110.9

**C1C[C@@H]2CCN[C@@H]3CCOC[C@]23C1**

bond     length (Å)
C1-C2    1.551
C2-C3    1.524
C3-C4    1.516
C4-C5    1.526
C5-N6    1.460
N6-C7    1.465
C7-C8    1.523
C8-C9    1.520
C9-O10   1.417
O10-C11  1.420
C11-C12  1.533
C12-C13  1.530
C13-C1   1.551
C12-C3   1.533
C12-C7   1.529

angle       value (degrees)
C2-C1-C13   106.3
C1-C2-C3    103.4
C2-C3-C4    120.9
C2-C3-C12   103.7
C4-C3-C12   113.0
C3-C4-C5    107.5
C4-C5-N6    110.2
C5-N6-C7    114.1
N6-C7-C8    109.4
N6-C7-C12   107.9
C8-C7-C12   110.9
C7-C8-C9    110.9
C8-C9-O10   111.0
C9-O10-C11  111.0